**Computed bond dissociation enthalpy by substituent (isolated molecules, 298.15 K, machine-learned potential, ±0.5 kcal/mol)**

| substituent | molecule | product | bond dissociation enthalpy (kcal/mol) |
| --- | --- | --- | --- |
| aminomethyl | NCN1CCN([N+](=O)[O-])CC1 | NCN1C[CH]N([N+](=O)[O-])CC1 + [H] | 94.2 |
| H | O=[N+]([O-])N1CCNCC1 | O=[N+]([O-])N1[CH]CNCC1 + [H] | 94.2 |
| isopropyl | CC(C)N1CCN([N+](=O)[O-])CC1 | CC(C)N1C[CH]N([N+](=O)[O-])CC1 + [H] | 94.3 |
| bromo | O=[N+]([O-])N1CCN(Br)CC1 | O=[N+]([O-])N1[CH]CN(Br)CC1 + [H] | 94.5 |
| chloro | O=[N+]([O-])N1CCN(Cl)CC1 | O=[N+]([O-])N1[CH]CN(Cl)CC1 + [H] | 94.6 |
| formyl | O=CN1CCN([N+](=O)[O-])CC1 | O=CN1C[CH]N([N+](=O)[O-])CC1 + [H] | 94.6 |
| carboxy | O=C(O)N1CCN([N+](=O)[O-])CC1 | O=C(O)N1C[CH]N([N+](=O)[O-])CC1 + [H] | 94.6 |
| nitro | O=[N+]([O-])N1CCN([N+](=O)[O-])CC1 | O=[N+]([O-])N1[CH]CN([N+](=O)[O-])CC1 + [H] | 95.1 |

| substituent | molecule | product | bond dissociation enthalpy (kcal/mol) |
| --- | --- | --- | --- |
| dimethylamino | CN(C)c1cncc(S)c1 | CN(C)c1[c]c(S)cnc1 + [H] | 111.5 |
| isopropyl | CC(C)c1cncc(S)c1 | CC(C)c1[c]c(S)cnc1 + [H] | 111.9 |
| vinyl | C=Cc1cncc(S)c1 | C=Cc1[c]c(S)cnc1 + [H] | 112.1 |
| ethyl | CCc1cncc(S)c1 | CCc1[c]c(S)cnc1 + [H] | 112.3 |
| aminomethyl | NCc1cncc(S)c1 | NCc1[c]c(S)cnc1 + [H] | 112.7 |
| acetamido | CC(=O)Nc1cncc(S)c1 | CC(=O)Nc1[c]c(S)cnc1 + [H] | 112.7 |
| hydroxymethyl | OCc1cncc(S)c1 | OCc1[c]c(S)cnc1 + [H] | 113.1 |
| fluoro | Fc1cncc(S)c1 | Fc1[c]c(S)cnc1 + [H] | 115.3 |